# Computed conformers (isolated molecules, atoms numbered as in the SMILES, hydrogens last, ±0.1 kcal/mol)

## N[C@H](Cc1ccccc1)C(=O)NC[N+](=O)[O-]

conformer: shape, energy above the lowest (kcal/mol)
1: H17-N1-C2-C3 -80°; N1-C2-C3-C4 -55°; C2-C3-C4-C5 -83°; N1-C2-C10-O11 171°; C2-C10-N12-C13 -169°, 0.00
2: H17-N1-C2-C3 -43°; N1-C2-C3-C4 63°; C2-C3-C4-C5 -104°; N1-C2-C10-O11 -165°; C2-C10-N12-C13 166°, 0.02
3: H17-N1-C2-C3 48°; N1-C2-C3-C4 60°; C2-C3-C4-C5 78°; N1-C2-C10-O11 156°; C2-C10-N12-C13 168°; hydrogen bond N12-H···N1 2.12 Å, 0.55
4: H17-N1-C2-C3 71°; N1-C2-C3-C4 179°; C2-C3-C4-C5 -78°; N1-C2-C10-O11 42°; C2-C10-N12-C13 179°, 2.85
5: H17-N1-C2-C3 69°; N1-C2-C3-C4 179°; C2-C3-C4-C5 -80°; N1-C2-C10-O11 48°; C2-C10-N12-C13 175°, 2.87

## C#CCC(C)(C)c1nn[nH]n1

1: C2-C3-C4-C5 61°; C3-C4-C7-N8 -180°, 0.00
2: C2-C3-C4-C5 -61°; C3-C4-C7-N8 0°, 0.28
3: C2-C3-C4-C5 178°; C3-C4-C7-N8 -126°, 0.35

## COc1ccccn1

1: C1-O2-C3-C4 -180°, 0.00
2: C1-O2-C3-C4 1°, 4.12